# Computed tautomeric equilibria (isolated molecules, 298.15 K, ±0.6 kcal/mol)

tautomer A,tautomer B,ΔH (A to B) (kcal/mol),ΔG (A to B) (kcal/mol)
FC1=CNC(=Cc2ccccc2)N=C1,Fc1cnc(Cc2ccccc2)nc1,-22.5,-22.3